**Reaction energies (computed, gas phase, 298.15 K, from a machine-learned potential, ±0.6 kcal/mol)**

reaction: type | ΔH (kcal/mol) | Gibbs energy of reaction (kcal/mol)
COCc1ccncc1[N+](=O)[O-] + water, O = COCc1ccncc1 + nitric acid, O[N+](=O)[O-]: reverse of the nitration of the aromatic ring with nitric acid | 27.7 | 25.7
COCc1ccnc([N+](=O)[O-])c1 + water, O = COCc1ccncc1 + nitric acid, O[N+](=O)[O-]: reverse of the nitration of the aromatic ring with nitric acid | 29.3 | 27.9
ClCOCc1ccncc1 + hydrogen chloride, Cl = COCc1ccncc1 + chlorine, ClCl: reverse of the chlorination of a saturated carbon | 32.1 | 30.9
COCc1ccncc1Cl + hydrogen chloride, Cl = COCc1ccncc1 + chlorine, ClCl: reverse of the chlorination of the aromatic ring | 29.7 | 28.9
Nc1cc(OCCl)[nH]n1 + hydrogen chloride, Cl = COc1cc(N)n[nH]1 + chlorine, ClCl: reverse of the chlorination of a saturated carbon | 29.1 | 28.5
COc1[nH]nc(N)c1Cl + hydrogen chloride, Cl = COc1cc(N)n[nH]1 + chlorine, ClCl: reverse of the chlorination of the aromatic ring | 24.3 | 24.0
COc1[nH]nc(N)c1[N+](=O)[O-] + water, O = COc1cc(N)n[nH]1 + nitric acid, O[N+](=O)[O-]: reverse of the nitration of the aromatic ring with nitric acid | 29.4 | 27.6
OC1CCN(S)CC1 + hydrogen chloride, Cl = SN1CCC(Cl)CC1 + water, O: reverse of the exchange of chlorine for hydroxyl | -5.6 | -6.0
SN1CCC(Cl)C(Cl)C1 + hydrogen chloride, Cl = SN1CCC(Cl)CC1 + chlorine, ClCl: reverse of the chlorination of a saturated carbon | 28.9 | 28.5
SN1CC=CCC1 + hydrogen chloride, Cl = SN1CCC(Cl)CC1: reverse of the loss of hydrogen chloride | -16.8 | -5.6
SN1CCC(Cl)CC1Cl + hydrogen chloride, Cl = SN1CCC(Cl)CC1 + chlorine, ClCl: reverse of the chlorination of a saturated carbon | 34.6 | 34.1